Computed conformers (gas phase, atoms numbered as in the SMILES, hydrogens last, ±0.4 kJ/mol)

CO[C@@H]1[C@@H]2CCO[C@H]2N[C@@H](SC)[C@H]1SCCN(C)c1ncns1

conformer: shape | energy above the lowest (kJ/mol)
- 1: C1-O2-C3-C4 -154°; N9-C10-S11-C12 -65°; C10-C13-S14-C15 -95°; C13-S14-C15-C16 -74°; S14-C15-C16-N17 -54°; O2 on C3 axial; C5 on C4 equatorial; O7 on C8 equatorial; S11 on C10 equatorial; S14 on C13 axial | 0.00
- 2: C1-O2-C3-C4 -166°; N9-C10-S11-C12 46°; C10-C13-S14-C15 -159°; C13-S14-C15-C16 92°; S14-C15-C16-N17 -62°; O2 on C3 axial; C5 on C4 equatorial; O7 on C8 equatorial; S11 on C10 equatorial; S14 on C13 axial | 4.71
- 3: C1-O2-C3-C4 -160°; N9-C10-S11-C12 -91°; C10-C13-S14-C15 -139°; C13-S14-C15-C16 77°; S14-C15-C16-N17 -171°; O2 on C3 axial; C5 on C4 equatorial; O7 on C8 equatorial; S11 on C10 equatorial; S14 on C13 axial | 8.54
- 4: C1-O2-C3-C4 -159°; N9-C10-S11-C12 -92°; C10-C13-S14-C15 -131°; C13-S14-C15-C16 -79°; S14-C15-C16-N17 -55°; O2 on C3 axial; C5 on C4 equatorial; O7 on C8 equatorial; S11 on C10 equatorial; S14 on C13 axial | 13.81
- 5: C1-O2-C3-C4 -160°; N9-C10-S11-C12 -71°; C10-C13-S14-C15 -129°; C13-S14-C15-C16 79°; S14-C15-C16-N17 -179°; O2 on C3 axial; C5 on C4 equatorial; O7 on C8 equatorial; S11 on C10 equatorial; S14 on C13 axial | 14.07

CO[C@@H]1[C@@H]2CCO[C@H]2N[C@H](SC)[C@H]1SCCN(C)c1ncns1

- 1: C1-O2-C3-C4 -167°; N9-C10-S11-C12 76°; C10-C13-S14-C15 -97°; C13-S14-C15-C16 -81°; S14-C15-C16-N17 76°; O2 on C3 axial; C5 on C4 equatorial; O7 on C8 equatorial; S11 on C10 axial; S14 on C13 axial | 0.00
- 2: C1-O2-C3-C4 -167°; N9-C10-S11-C12 80°; C10-C13-S14-C15 -85°; C13-S14-C15-C16 -172°; S14-C15-C16-N17 62°; O2 on C3 axial; C5 on C4 equatorial; O7 on C8 equatorial; S11 on C10 axial; S14 on C13 axial | 2.69
- 3: C1-O2-C3-C4 -161°; N9-C10-S11-C12 68°; C10-C13-S14-C15 -163°; C13-S14-C15-C16 111°; S14-C15-C16-N17 -54° | 3.45
- 4: C1-O2-C3-C4 -159°; N9-C10-S11-C12 64°; C10-C13-S14-C15 -78°; C13-S14-C15-C16 -44°; S14-C15-C16-N17 -45° | 14.45
- 5: C1-O2-C3-C4 -110°; N9-C10-S11-C12 73°; C10-C13-S14-C15 -70°; C13-S14-C15-C16 -159°; S14-C15-C16-N17 60°; O2 on C3 axial; C5 on C4 equatorial; O7 on C8 equatorial; S11 on C10 axial; S14 on C13 axial | 15.27

CO[C@@H]1[C@@H]2CN[C@@H]3CNCC[C@]32CCN1CCN

- 1: C1-O2-C3-C4 -80°; C14-N15-C16-C17 -84°; N15-C16-C17-N18 -62°; C16-C17-N18-H43 49°; O2 on C3 equatorial; C5 on C4 axial; C11 on C12 axial; C7 on C12 equatorial; C16 on N15 equatorial; N6 on C7 equatorial; C13 on C12 axial; C4 on C12 equatorial | 0.00
- 2: C1-O2-C3-C4 -77°; C14-N15-C16-C17 -82°; N15-C16-C17-N18 -65°; C16-C17-N18-H43 169°; O2 on C3 equatorial; C5 on C4 axial; C11 on C12 axial; C7 on C12 equatorial; C16 on N15 equatorial; N6 on C7 equatorial; C13 on C12 axial; C4 on C12 equatorial | 4.77
- 3: C1-O2-C3-C4 -74°; C14-N15-C16-C17 -80°; N15-C16-C17-N18 -178°; C16-C17-N18-H43 -174°; O2 on C3 equatorial; C5 on C4 axial; C11 on C12 axial; C7 on C12 equatorial; C16 on N15 equatorial; N6 on C7 equatorial; C13 on C12 axial; C4 on C12 equatorial | 9.13
- 4: C1-O2-C3-C4 -74°; C14-N15-C16-C17 69°; N15-C16-C17-N18 -176°; C16-C17-N18-H43 -177°; O2 on C3 equatorial; C5 on C4 axial; C11 on C12 axial; C7 on C12 equatorial; C16 on N15 equatorial; N6 on C7 equatorial; C13 on C12 axial; C4 on C12 equatorial | 13.79
- 5: C1-O2-C3-C4 -76°; C14-N15-C16-C17 168°; N15-C16-C17-N18 -57°; C16-C17-N18-H43 -71° | 19.76